**Reaction energies (computed, isolated molecules, 298.15 K, from a machine-learned potential, ±0.6 kcal/mol)**

reaction,type,ΔH (kcal/mol),ΔG (kcal/mol)
FCc1cc(F)no1 + chlorine (ClCl) -> FCc1onc(F)c1Cl + hydrogen chloride (Cl),chlorination of the aromatic ring,-22.8,-22.3
FCc1cc(F)no1 + chlorine (ClCl) -> Fc1cc(C(F)Cl)on1 + hydrogen chloride (Cl),chlorination of a saturated carbon,-27.5,-26.6
FCc1cc(F)no1 + nitric acid (O[N+](=O)[O-]) -> O=[N+]([O-])c1c(F)noc1CF + water (O),nitration of the aromatic ring with nitric acid,-19.1,-17.5
FCc1cc(F)no1 + methane (C) -> fluoromethane (CF) + Cc1cc(F)no1,exchange of groups with methane,0.0,-1.2
FCc1ccno1 + chlorine (ClCl) -> FCc1oncc1Cl + hydrogen chloride (Cl),chlorination of the aromatic ring,-24.3,-23.8
FCc1ccno1 + chlorine (ClCl) -> FC(Cl)c1ccno1 + hydrogen chloride (Cl),chlorination of a saturated carbon,-27.9,-27.1
FCc1ccno1 + nitric acid (O[N+](=O)[O-]) -> O=[N+]([O-])c1cc(CF)on1 + water (O),nitration of the aromatic ring with nitric acid,-20.8,-19.6
FCc1ccno1 + chlorine (ClCl) -> FCc1cc(Cl)no1 + hydrogen chloride (Cl),chlorination of the aromatic ring,-25.9,-25.5
FCc1ccno1 + nitric acid (O[N+](=O)[O-]) -> O=[N+]([O-])c1cnoc1CF + water (O),nitration of the aromatic ring with nitric acid,-23.1,-21.5
FCc1ccno1 + methane (C) -> fluoromethane (CF) + Cc1ccno1,exchange of groups with methane,0.6,-0.5